## Computed conformers (isolated molecules, atoms numbered as in the SMILES, hydrogens last, ±0.1 kcal/mol)

### CP(C)[C@@H]1CC[C@@H](NN)C1

conformer: shape | relative energy (kcal/mol)
- 1: C1-P2-C4-C5 -66°; C6-C7-N8-N9 -74°; C7-N8-N9-H24 85° | 0.00
- 2: C1-P2-C4-C5 45°; C6-C7-N8-N9 -75°; C7-N8-N9-H24 87° | 0.21
- 3: C1-P2-C4-C5 -166°; C6-C7-N8-N9 -61°; C7-N8-N9-H24 31° | 0.68
- 4: C1-P2-C4-C5 46°; C6-C7-N8-N9 -72°; C7-N8-N9-H24 -85° | 0.87
- 5: C1-P2-C4-C5 -168°; C6-C7-N8-N9 -176°; C7-N8-N9-H24 85° | 1.00

### CC/C=C/c1cccs1

- 1: C1-C2-C3-C4 118°; C3-C4-C5-C6 180° | 0.00
- 2: C1-C2-C3-C4 0°; C3-C4-C5-C6 -179° | 0.15
- 3: C1-C2-C3-C4 -118°; C3-C4-C5-C6 0° | 1.17
- 4: C1-C2-C3-C4 0°; C3-C4-C5-C6 1° | 1.31